Calculated electron affinities of radicals (isolated molecules, 298.15 K, machine-learned potential, ±0.5 kcal/mol):

{"radical": "C[N]C(=O)CON=O", "anion": "C[N-]C(=O)CON=O", "electron_affinity_kcal_per_mol": 70.9}